## Bond dissociation enthalpy by substituent (calculated, isolated molecules, 298.15 K, from a machine-learned potential, ±0.02 eV)

substituent: molecule; product; bond dissociation enthalpy (eV)
- phenyl: O=NOCCCCc1ccccc1; O=NOCCC[CH]c1ccccc1 + [H]; 3.824
- cyano: N#CCCCCON=O; N#C[CH]CCCON=O + [H]; 4.039
- acetamido: CC(=O)NCCCCON=O; CC(=O)N[CH]CCCON=O + [H]; 4.115
- ethyl: CCCCCCON=O; CC[CH]CCCON=O + [H]; 4.293
- H: CCCCON=O; [CH2]CCCON=O + [H]; 4.408

- hydroxymethyl: CS(=O)(=O)N1CCC(CO)CC1; CS(=O)(=O)N1[CH]CC(CO)CC1 + [H]; 4.100
- cyclopropyl: CS(=O)(=O)N1CCC(C2CC2)CC1; CS(=O)(=O)N1[CH]CC(C2CC2)CC1 + [H]; 4.102
- acetyl: CC(=O)C1CCN(S(C)(=O)=O)CC1; CC(=O)C1C[CH]N(S(C)(=O)=O)CC1 + [H]; 4.106
- acetoxy: CC(=O)OC1CCN(S(C)(=O)=O)CC1; CC(=O)OC1C[CH]N(S(C)(=O)=O)CC1 + [H]; 4.118
- amino: CS(=O)(=O)N1CCC(N)CC1; CS(=O)(=O)N1[CH]CC(N)CC1 + [H]; 4.179

- cyano: N#CCCCCCCN; N#CCCC[CH]CCN + [H]; 4.182
- methoxy: COCCCCCCN; COCCC[CH]CCN + [H]; 4.230
- ethyl: CCCCCCCCN; CCCCC[CH]CCN + [H]; 4.266
- dimethylamino: CN(C)CCCCCCN; CN(C)CCC[CH]CCN + [H]; 4.270
- methyl: CCCCCCCN; CCCC[CH]CCN + [H]; 4.288